## Computed conformers (gas phase, atoms numbered as in the SMILES, hydrogens last, ±0.4 kJ/mol)

### CS(=O)(=O)[C@H](O)/C=C\c1ccccc1

conformer	shape	ΔE (kJ/mol)
1	C1-S2-C5-O6 70°; S2-C5-O6-H19 49°; S2-C5-C7-C8 -107°; C7-C8-C9-C10 -139°; hydrogen bond O6-H···O4 2.27 Å	0.0
2	C1-S2-C5-O6 -61°; S2-C5-O6-H19 -59°; S2-C5-C7-C8 -113°; C7-C8-C9-C10 -135°	2.5
3	C1-S2-C5-O6 -60°; S2-C5-O6-H19 -64°; S2-C5-C7-C8 -142°; C7-C8-C9-C10 143°	6.0
4	C1-S2-C5-O6 -56°; S2-C5-O6-H19 -81°; S2-C5-C7-C8 108°; C7-C8-C9-C10 125°	7.8
5	C1-S2-C5-O6 -162°; S2-C5-O6-H19 45°; S2-C5-C7-C8 -108°; C7-C8-C9-C10 -51°; hydrogen bond O6-H···O3 2.27 Å	9.8

### CS/C(=N/[C@]1(C#N)CO1)c1cc(F)c(Cl)c(CO)c1

conformer	shape	ΔE (kJ/mol)
1	C1-S2-C3-N4 -2°; C3-N4-C5-C6 84°; S2-C3-C10-C11 -72°; C14-C16-C17-O18 -176°; C16-C17-O18-H28 69°	0.0
2	C1-S2-C3-N4 -4°; C3-N4-C5-C6 -51°; S2-C3-C10-C11 -54°; C14-C16-C17-O18 -177°; C16-C17-O18-H28 68°	0.7
3	C1-S2-C3-N4 -4°; C3-N4-C5-C6 -50°; S2-C3-C10-C11 -54°; C14-C16-C17-O18 71°; C16-C17-O18-H28 -70°	3.3
4	C1-S2-C3-N4 4°; C3-N4-C5-C6 49°; S2-C3-C10-C11 54°; C14-C16-C17-O18 178°; C16-C17-O18-H28 179°	3.7
5	C1-S2-C3-N4 -3°; C3-N4-C5-C6 -51°; S2-C3-C10-C11 -54°; C14-C16-C17-O18 -72°; C16-C17-O18-H28 67°	5.3

### CS/C(=N\[C@]1(C#N)CO1)c1cc(F)c(Cl)c(CO)c1

conformer	shape	ΔE (kJ/mol)
1	C1-S2-C3-N4 148°; C3-N4-C5-C6 -80°; S2-C3-C10-C11 138°; C14-C16-C17-O18 -73°; C16-C17-O18-H28 70°	0.0
2	C1-S2-C3-N4 -154°; C3-N4-C5-C6 75°; S2-C3-C10-C11 -139°; C14-C16-C17-O18 176°; C16-C17-O18-H28 177°	0.7
3	C1-S2-C3-N4 148°; C3-N4-C5-C6 -80°; S2-C3-C10-C11 -44°; C14-C16-C17-O18 -174°; C16-C17-O18-H28 73°	2.0
4	C1-S2-C3-N4 -127°; C3-N4-C5-C6 63°; S2-C3-C10-C11 27°; C14-C16-C17-O18 -71°; C16-C17-O18-H28 72°	3.3

### CO[C@]1(SC)c2cn([C@H](O)[C@H]3CCSC3)cc2C[C@@]1(NN)P(C)C

conformer	shape	ΔE (kJ/mol)
1	C1-O2-C3-S4 -38°; O2-C3-S4-C5 -59°; C7-N8-C9-O10 -131°; N8-C9-O10-H33 54°; N8-C9-C11-C12 -174°	0.0
2	C1-O2-C3-S4 169°; O2-C3-S4-C5 -63°; C7-N8-C9-O10 81°; N8-C9-O10-H33 -53°; N8-C9-C11-C12 -175°	4.0
3	C1-O2-C3-S4 68°; O2-C3-S4-C5 40°; C7-N8-C9-O10 31°; N8-C9-O10-H33 -149°; N8-C9-C11-C12 57°; hydrogen bond N21-H···O2 2.02 Å	4.1
4	C1-O2-C3-S4 -46°; O2-C3-S4-C5 -61°; C7-N8-C9-O10 -130°; N8-C9-O10-H33 -174°; N8-C9-C11-C12 -174°; hydrogen bond N21-H···O2 2.13 Å	12.9
5	C1-O2-C3-S4 67°; O2-C3-S4-C5 -105°; C7-N8-C9-O10 47°; N8-C9-O10-H33 59°; N8-C9-C11-C12 -51°	13.7

### CO[C@]1(SC)c2cn([C@H](O)[C@@H]3CCSC3)cc2C[C@]1(NN)P(C)C

conformer	shape	ΔE (kJ/mol)
1	C1-O2-C3-S4 66°; O2-C3-S4-C5 45°; C7-N8-C9-O10 -171°; N8-C9-O10-H33 -86°; N8-C9-C11-C12 179°	0.0
2	C1-O2-C3-S4 68°; O2-C3-S4-C5 44°; C7-N8-C9-O10 79°; N8-C9-O10-H33 -58°; N8-C9-C11-C12 -57°	5.7
3	C1-O2-C3-S4 74°; O2-C3-S4-C5 -153°; C7-N8-C9-O10 -156°; N8-C9-O10-H33 57°; N8-C9-C11-C12 47°	12.3
4	C1-O2-C3-S4 60°; O2-C3-S4-C5 -95°; C7-N8-C9-O10 -131°; N8-C9-O10-H33 56°; N8-C9-C11-C12 -54°	17.8
5	C1-O2-C3-S4 64°; O2-C3-S4-C5 -103°; C7-N8-C9-O10 19°; N8-C9-O10-H33 -81°; N8-C9-C11-C12 180°	26.2

### COC(=O)[C@H](O)CC(=O)CCc1ccccc1

conformer	shape	ΔE (kJ/mol)
1	C1-O2-C3-O4 6°; O2-C3-C5-O6 177°; C3-C5-O6-H22 6°; C3-C5-C7-C8 59°; C5-C7-C8-O9 -51°; hydrogen bond O6-H···O4 2.03 Å	0.0
2	C1-O2-C3-O4 -2°; O2-C3-C5-O6 -13°; C3-C5-O6-H22 -55°; C3-C5-C7-C8 64°; C5-C7-C8-O9 2°; hydrogen bond O6-H···O9 2.20 Å	2.0
3	C1-O2-C3-O4 -2°; O2-C3-C5-O6 -13°; C3-C5-O6-H22 -55°; C3-C5-C7-C8 63°; C5-C7-C8-O9 4°; hydrogen bond O6-H···O9 2.20 Å	2.1
4	C1-O2-C3-O4 6°; O2-C3-C5-O6 174°; C3-C5-O6-H22 7°; C3-C5-C7-C8 53°; C5-C7-C8-O9 -28°; hydrogen bond O6-H···O4 2.03 Å	2.8
5	C1-O2-C3-O4 -2°; O2-C3-C5-O6 -16°; C3-C5-O6-H22 -57°; C3-C5-C7-C8 61°; C5-C7-C8-O9 10°; hydrogen bond O6-H···O9 2.16 Å	8.9